# Enthalpies of homolysis, computed (gas phase, 298.15 K, ±2 kJ/mol)

## N#COc1cn[nH]c1

| bond | radicals formed | enthalpy of homolysis (kJ/mol) |
| --- | --- | --- |
| C-O | [C]#N + [O]c1cn[nH]c1 | 340.1 |
| C-O | N#C[O] + [c]1cn[nH]c1 | 335.8 |
| C-H | N#COc1[c]n[nH]c1 + [H] | 500.2 |
| N-H | N#COC1=C[N]N=C1 + [H] | 446.4 |
| C-H | N#COc1[c][nH]nc1 + [H] | 511.2 |

## N#COc1cn[nH]n1

| bond | radicals formed | enthalpy of homolysis (kJ/mol) |
| --- | --- | --- |
| C-O | [C]#N + [O]c1cn[nH]n1 | 346.2 |
| C-O | N#C[O] + [c]1cn[nH]n1 | 335.3 |
| C-H | N#COc1[c]n[nH]n1 + [H] | 511.4 |
| N-H | N#COC1=N[N]N=C1 + [H] | 454.0 |

## N#COc1ncncn1

| bond | radicals formed | enthalpy of homolysis (kJ/mol) |
| --- | --- | --- |
| C-O | [C]#N + [O]c1ncncn1 | 432.9 |
| C-O | N#C[O] + [c]1ncncn1 | 330.1 |
| C-H | N#COc1n[c]ncn1 + [H] | 460.4 |

## N#COc1nnc(Cl)n1CC1CC2(C#N)CCCC2N1

| bond | radicals formed | enthalpy of homolysis (kJ/mol) |
| --- | --- | --- |
| C-O | [C]#N + N#CC12CCCC1NC(Cn1c([O])nnc1Cl)C2 | 300.6 |
| C-O | N#C[O] + N#CC12CCCC1NC(Cn1[c]nnc1Cl)C2 | 323.0 |
| C-Cl | N#COc1nn[c]n1CC1CC2(C#N)CCCC2N1 + [Cl] | 421.9 |
| C-N | N#COC1=NN=C(Cl)[N]1 + [CH2]C1CC2(C#N)CCCC2N1 | 337.5 |
| C-C | [CH2]n1c(Cl)nnc1OC#N + N#CC12C[CH]NC1CCC2 | 341.5 |
| C-C | N#COc1nnc(Cl)n1CC1C[C]2CCCC2N1 + [C]#N | 503.2 |
| C-H | N#COc1nnc(Cl)n1[CH]C1CC2(C#N)CCCC2N1 + [H] | 416.3 |
| C-H | N#COc1nnc(Cl)n1C[C]1CC2(C#N)CCCC2N1 + [H] | 371.1 |
| C-H | N#COc1nnc(Cl)n1CC1[CH]C2(C#N)CCCC2N1 + [H] | 427.0 |
| C-H | N#COc1nnc(Cl)n1CC1CC2(C#N)[CH]CCC2N1 + [H] | 415.2 |
| C-H | N#COc1nnc(Cl)n1CC1CC2(C#N)C[CH]CC2N1 + [H] | 407.5 |
| C-H | N#COc1nnc(Cl)n1CC1CC2(C#N)CC[CH]C2N1 + [H] | 401.6 |
| C-H | N#COc1nnc(Cl)n1CC1CC2(C#N)CCC[C]2N1 + [H] | 393.7 |
| N-H | N#COc1nnc(Cl)n1CC1CC2(C#N)CCCC2[N]1 + [H] | 398.1 |

## N#COc1nnco1

| bond | radicals formed | enthalpy of homolysis (kJ/mol) |
| --- | --- | --- |
| C-O | [C]#N + [O]c1nnco1 | 301.7 |
| C-O | N#C[O] + [c]1nnco1 | 330.5 |
| C-H | N#COc1nn[c]o1 + [H] | 511.8 |

## N#COc1nnns1

| bond | radicals formed | enthalpy of homolysis (kJ/mol) |
| --- | --- | --- |
| C-O | [C]#N + [O]c1nnns1 | 333.1 |
| C-O | N#C[O] + [c]1nnns1 | 299.7 |

## N#CSc1cccc(O)c1

| bond | radicals formed | enthalpy of homolysis (kJ/mol) |
| --- | --- | --- |
| C-S | [C]#N + Oc1cccc([S])c1 | 392.5 |
| C-S | N#C[S] + Oc1c[c]ccc1 | 347.8 |
| C-O | N#CSc1c[c]ccc1 + [OH] | 469.3 |
| C-H | N#CSc1[c]ccc(O)c1 + [H] | 480.2 |
| C-H | N#CSc1c[c]cc(O)c1 + [H] | 473.4 |
| C-H | N#CSc1cc[c]c(O)c1 + [H] | 482.1 |
| O-H | N#CSc1cccc([O])c1 + [H] | 375.4 |
| C-H | N#CSc1[c]c(O)ccc1 + [H] | 481.5 |

## N#Cc1[nH]cc2ccncc12

| bond | radicals formed | enthalpy of homolysis (kJ/mol) |
| --- | --- | --- |
| C-C | [C]#N + [c]1[nH]cc2ccncc12 | 590.5 |
| N-H | N#CC1=c2cnccc2=C[N]1 + [H] | 348.8 |
| C-H | N#Cc1[nH][c]c2ccncc12 + [H] | 505.2 |
| C-H | N#Cc1[nH]cc2[c]cncc12 + [H] | 475.4 |
| C-H | N#Cc1[nH]cc2c[c]ncc12 + [H] | 457.9 |
| C-H | N#Cc1[nH]cc2ccn[c]c12 + [H] | 443.6 |